# Electron affinities of radicals (computed, gas phase, 298.15 K, from a machine-learned potential, ±0.5 kcal/mol)

radical: anion; electron affinity (kcal/mol)
- C#Cc1cccc(C=CC[O])c1: C#Cc1cccc(C=CC[O-])c1; 52.6
- [C]#Cc1cccc(C=CCO)c1: [C-]#Cc1cccc(C=CCO)c1; 76.9